Computed vibrations (isolated molecules, harmonic):

C=CN1CC[C@H]2COCS[C@H]21, C8H13NOS:

Harmonic vibrations (cm^-1): 71, 103, 116, 174, 208, 231, 276, 309, 374, 398, 464, 505, 576, 623, 673, 699, 725, 737, 818, 863, 877, 886, 931, 947, 982, 990, 1010, 1045, 1053, 1086, 1145, 1173, 1188, 1230, 1245, 1256, 1264, 1278, 1306, 1322, 1326, 1338, 1359, 1377, 1379, 1394, 1419, 1467, 1481, 1501, 1504, 1532, 1682, 2988, 3003, 3014, 3032, 3067, 3070, 3079, 3103, 3130, 3134, 3168, 3177, 3267
Zero-point energy: 5.589 eV
Entropy at 298.15 K (vibrations below 60 cm^-1 counted as 60): 414.4 J/(mol K)
Rotational constants (GHz): 1.895, 0.760, 0.619

C=CN1CC[C@H]2COCS[C@@H]21, C8H13NOS:

Harmonic vibrations (cm^-1): 71, 93, 162, 173, 189, 252, 311, 331, 347, 375, 424, 462, 528, 615, 641, 697, 714, 761, 813, 875, 904, 924, 937, 963, 982, 998, 1002, 1048, 1106, 1115, 1141, 1168, 1191, 1223, 1227, 1256, 1293, 1296, 1311, 1318, 1335, 1337, 1352, 1358, 1380, 1393, 1420, 1470, 1475, 1501, 1507, 1534, 1682, 2922, 2985, 3006, 3020, 3047, 3061, 3066, 3113, 3119, 3144, 3168, 3176, 3266
Zero-point energy: 5.584 eV
Entropy at 298.15 K (vibrations below 60 cm^-1 counted as 60): 414.4 J/(mol K)
Rotational constants (GHz): 1.742, 0.757, 0.553

COC(=O)c1ccnc2occc12, C9H7NO3:

Harmonic vibrations (cm^-1): 45, 100, 137, 158, 184, 232, 266, 287, 345, 402, 494, 520, 596, 604, 616, 659, 767, 783, 787, 818, 847, 871, 899, 910, 941, 981, 1042, 1075, 1101, 1168, 1186, 1194, 1222, 1251, 1282, 1321, 1364, 1380, 1414, 1480, 1497, 1508, 1520, 1566, 1635, 1642, 1778, 3068, 3151, 3184, 3192, 3230, 3277, 3297
Zero-point energy: 4.047 eV
Entropy at 298.15 K (vibrations below 60 cm^-1 counted as 60): 420.1 J/(mol K)
Rotational constants (GHz): 1.680, 0.594, 0.440

C[Si](C)(C)O/C=C/C(N)=O, C6H13NO2Si:

Harmonic vibrations (cm^-1): 23, 38, 66, 110, 136, 148, 156, 162, 165, 186, 196, 218, 227, 302, 310, 360, 485, 555, 608, 642, 677, 698, 706, 749, 770, 779, 793, 844, 871, 876, 885, 966, 979, 1090, 1214, 1246, 1296, 1296, 1301, 1356, 1415, 1454, 1458, 1459, 1467, 1469, 1477, 1626, 1692, 1754, 3030, 3031, 3035, 3111, 3113, 3118, 3118, 3120, 3125, 3145, 3194, 3614, 3754
Zero-point energy: 5.038 eV
Entropy at 298.15 K (vibrations below 60 cm^-1 counted as 60): 497.7 J/(mol K)
Rotational constants (GHz): 2.458, 0.457, 0.439

C[S@](=O)C1=C[C@H]1[Si](C)(C)C, C7H14OSSi:

Harmonic vibrations (cm^-1): 21, 40, 48, 116, 141, 149, 150, 166, 169, 181, 199, 212, 226, 255, 333, 347, 398, 464, 560, 601, 674, 676, 688, 701, 703, 714, 766, 778, 821, 861, 865, 880, 951, 974, 980, 1045, 1132, 1136, 1287, 1288, 1294, 1305, 1328, 1455, 1457, 1458, 1460, 1469, 1471, 1472, 1476, 1757, 3024, 3025, 3027, 3027, 3047, 3106, 3108, 3109, 3110, 3111, 3112, 3156, 3163, 3300
Zero-point energy: 5.178 eV
Entropy at 298.15 K (vibrations below 60 cm^-1 counted as 60): 506.0 J/(mol K)
Rotational constants (GHz): 1.816, 0.516, 0.493

C#CC[C@H](N)C(=O)NCC=C, C8H12N2O:

Harmonic vibrations (cm^-1): 13, 42, 56, 82, 101, 125, 204, 269, 290, 306, 335, 356, 387, 428, 478, 517, 619, 643, 656, 670, 687, 764, 863, 886, 915, 936, 945, 971, 1011, 1026, 1053, 1121, 1144, 1167, 1178, 1238, 1268, 1295, 1298, 1316, 1366, 1373, 1417, 1462, 1478, 1496, 1563, 1667, 1696, 1739, 2174, 3044, 3047, 3061, 3112, 3119, 3143, 3161, 3239, 3461, 3490, 3578, 3598
Zero-point energy: 5.216 eV
Entropy at 298.15 K (vibrations below 60 cm^-1 counted as 60): 464.9 J/(mol K)
Rotational constants (GHz): 3.045, 0.446, 0.410